Calculated electron affinities of radicals (isolated molecules, 298.15 K, machine-learned potential, ±0.5 kcal/mol):

radical: anion, electron affinity (kcal/mol)
- [C]#CCN1C=CCC1: [C-]#CCN1C=CCC1, 70.4